## Computed vibrations (isolated molecules, harmonic)

### c1nc(Cc2cc3ncsc3cn2)no1, C9H6N4OS

Vibrational wavenumbers, cm⁻¹: 11, 38, 56, 118, 207, 223, 287, 301, 328, 412, 431, 496, 507, 540, 627, 638, 659, 708, 723, 761, 799, 815, 859, 866, 885, 907, 913, 934, 951, 964, 978, 1010, 1090, 1149, 1170, 1198, 1240, 1274, 1296, 1302, 1323, 1347, 1393, 1428, 1469, 1474, 1504, 1534, 1577, 1606, 1638, 3070, 3124, 3179, 3207, 3220, 3277
Zero-point energy: 383 kJ/mol
Entropy at 298.15 K (vibrations below 60 cm^-1 counted as 60): 447.4 J/(mol K)
Rotational constants (GHz): 1.463, 0.280, 0.249

### c1nc(/N=N/[C@@H]2C[C@H](O[C@@H]3CNc4[nH]nnc43)C[C@@H]3CC[C@H]32)c[nH]1, C15H20N8O

Vibrational wavenumbers, cm⁻¹: 2, 18, 30, 45, 59, 66, 102, 108, 128, 152, 188, 207, 232, 254, 286, 288, 305, 319, 388, 391, 408, 432, 461, 486, 500, 513, 525, 536, 566, 587, 614, 651, 657, 675, 690, 708, 731, 781, 788, 804, 822, 834, 847, 855, 886, 891, 916, 924, 941, 954, 956, 969, 983, 987, 1023, 1028, 1036, 1042, 1053, 1072, 1091, 1114, 1122, 1127, 1136, 1148, 1155, 1163, 1184, 1203, 1214, 1220, 1236, 1247, 1252, 1258, 1261, 1271, 1276, 1283, 1302, 1317, 1327, 1334, 1339, 1354, 1356, 1359, 1372, 1392, 1394, 1416, 1419, 1428, 1430, 1455, 1489, 1490, 1500, 1503, 1510, 1537, 1567, 1569, 1584, 1648, 3000, 3013, 3020, 3031, 3035, 3040, 3050, 3060, 3063, 3064, 3090, 3094, 3121, 3134, 3141, 3259, 3291, 3576, 3678, 3684
Zero-point energy: 954 kJ/mol
Entropy at 298.15 K (vibrations below 60 cm^-1 counted as 60): 614.3 J/(mol K)
Rotational constants (GHz): 0.363, 0.110, 0.095

### c1nc(/N=N/[C@@H]2C[C@@H]3CCN[C@@]34CCCC[C@H]4CS2)no1, C14H21N5OS

Vibrational wavenumbers, cm⁻¹: 22, 27, 34, 64, 110, 116, 134, 159, 166, 180, 220, 230, 266, 280, 301, 348, 353, 362, 383, 404, 427, 477, 485, 520, 541, 547, 600, 628, 644, 692, 708, 761, 765, 776, 799, 812, 830, 852, 863, 866, 902, 912, 914, 932, 944, 948, 965, 974, 980, 994, 1009, 1032, 1041, 1057, 1066, 1072, 1091, 1099, 1104, 1133, 1136, 1159, 1171, 1186, 1214, 1220, 1229, 1245, 1270, 1276, 1295, 1297, 1307, 1309, 1313, 1323, 1330, 1346, 1354, 1361, 1367, 1375, 1380, 1390, 1396, 1399, 1416, 1468, 1475, 1483, 1492, 1492, 1495, 1503, 1506, 1510, 1526, 1568, 1593, 3022, 3024, 3026, 3031, 3041, 3041, 3050, 3053, 3057, 3060, 3067, 3072, 3075, 3086, 3090, 3096, 3096, 3111, 3114, 3277, 3490
Zero-point energy: 934 kJ/mol
Entropy at 298.15 K (vibrations below 60 cm^-1 counted as 60): 570.0 J/(mol K)
Rotational constants (GHz): 0.549, 0.156, 0.148

### c1nc(/N=N/[C@@H]2C[C@@H]3CCN[C@]34CCCC[C@@H]4CS2)no1, C14H21N5OS

Vibrational wavenumbers, cm⁻¹: 5, 25, 36, 95, 108, 114, 126, 160, 167, 197, 210, 229, 254, 282, 309, 339, 359, 367, 388, 413, 437, 461, 476, 508, 532, 542, 592, 623, 628, 654, 695, 713, 764, 767, 812, 818, 838, 849, 859, 874, 901, 908, 911, 932, 944, 950, 973, 974, 1007, 1011, 1013, 1034, 1055, 1061, 1062, 1076, 1101, 1116, 1119, 1133, 1136, 1160, 1174, 1190, 1199, 1211, 1228, 1256, 1265, 1273, 1280, 1287, 1297, 1308, 1309, 1324, 1336, 1343, 1355, 1363, 1368, 1374, 1380, 1383, 1392, 1400, 1407, 1447, 1464, 1492, 1498, 1500, 1501, 1506, 1506, 1514, 1541, 1566, 1594, 2997, 3016, 3025, 3027, 3032, 3039, 3047, 3048, 3054, 3055, 3058, 3068, 3073, 3076, 3076, 3081, 3093, 3108, 3110, 3277, 3553
Zero-point energy: 933 kJ/mol
Entropy at 298.15 K (vibrations below 60 cm^-1 counted as 60): 568.5 J/(mol K)
Rotational constants (GHz): 0.565, 0.143, 0.136

### c1nc(/N=N/[C@@H]2CC[C@H]3CNCC[C@H]32)n[nH]1, C10H16N6

Vibrational wavenumbers, cm⁻¹: 21, 39, 45, 102, 110, 144, 183, 227, 262, 305, 341, 387, 407, 408, 483, 507, 555, 573, 601, 634, 682, 748, 769, 784, 789, 838, 840, 873, 897, 906, 918, 941, 959, 992, 1005, 1014, 1027, 1043, 1054, 1081, 1107, 1113, 1123, 1151, 1177, 1184, 1198, 1217, 1238, 1243, 1268, 1282, 1305, 1312, 1318, 1330, 1336, 1350, 1354, 1367, 1379, 1396, 1405, 1428, 1460, 1480, 1484, 1486, 1489, 1502, 1511, 1515, 1551, 1581, 2928, 2937, 3036, 3041, 3051, 3062, 3062, 3069, 3071, 3083, 3086, 3102, 3121, 3267, 3541, 3675
Zero-point energy: 719 kJ/mol
Entropy at 298.15 K (vibrations below 60 cm^-1 counted as 60): 485.6 J/(mol K)
Rotational constants (GHz): 1.485, 0.228, 0.225